## Electron affinities of radicals (calculated, gas phase, 298.15 K, ±2 kJ/mol)

| radical | anion | electron affinity (kJ/mol) |
| --- | --- | --- |
| CC([O])=CCc1ccccc1 | CC([O-])=CCc1ccccc1 | 187.1 |
| [CH2]C(=O)OC(F)CN(C)C | [CH2-]C(=O)OC(F)CN(C)C | 213.8 |
| [CH2]C(=O)CCN(C=O)CC#CC | [CH2-]C(=O)CCN(C=O)CC#CC | 216.8 |
| CC#CCN(C=O)C[CH]C(C)=O | CC#CCN(C=O)C[CH-]C(C)=O | 224.3 |
| [CH2]C(=O)C1CC(CN)OC1=O | [CH2-]C(=O)C1CC(CN)OC1=O | 226.2 |
| [O]CCCO | [O-]CCCO | 242.8 |
| CC(=O)[C]1CC(CN)OC1=O | CC(=O)[C-]1CC(CN)OC1=O | 272.0 |